**Reaction enthalpies from bond strengths, computed (isolated molecules, 298.15 K, bond dissociation enthalpies in kJ/mol, machine-learned potential, ±2 kJ/mol)**

NCC1C=COC=C1 + CCl -> C + NCC1(Cl)C=COC=C1: ΔH -42 kJ/mol
  broken: H-C in NCC1C=COC=C1 316, C-Cl in CCl 350
  formed: H-C in C 438, C-Cl in NCC1(Cl)C=COC=C1 270